# Interaction energies (calculated, isolated molecules, molecules kept rigid in the shapes that they have in contact, zero with the same shapes far apart, ±0.1 kcal/mol)

## C=C[P@@H]C and CNC, P···H

distance (Å): energy (kcal/mol)
2.42: -2.3
2.62: -3.7
2.82: -4.0
3.02: -3.8
3.22: -3.4
3.52: -2.6
3.82: -2.0
4.32: -1.2
4.82: -0.7
5.82: -0.3
6.82: -0.1
8.82: 0.0

## C[SiH2]CCl and CN(C)C, Si···N

2.95: -3.4
3.15: -5.3
3.35: -5.7
3.55: -5.4
3.75: -4.8
4.05: -3.8
4.35: -3.0
4.85: -1.9
5.35: -1.2
6.35: -0.5
7.35: -0.3
9.35: -0.1